Heats of reaction, calculated (isolated molecules, 298.15 K, ±0.8 kcal/mol):

| reaction | type | ΔH (kcal/mol) | Gibbs energy of reaction (kcal/mol) |
| --- | --- | --- | --- |
| CC(CO)(OC(F)(F)F)n1nnnc1C#CC1CCCC1 + C (methane) → C#Cc1nnnn1C(C)(CO)OC(F)(F)F + CC1CCCC1 (methylcyclopentane) | exchange of groups with methane | 12.1 | 9.2 |
| COC(=O)CS(=O)(=O)NCC(C)=O + C (methane) → CC=O (acetaldehyde) + CCNS(=O)(=O)CC(=O)OC | exchange of groups with methane | 9.1 | 6.4 |
| COC(=O)C(N)C(=O)OCCN + ClCl (chlorine) → COC(=O)C(N)(Cl)C(=O)OCCN + Cl (hydrogen chloride) | chlorination of a saturated carbon | -26.6 | -25.7 |
| CC1CCCCC(Cl)N1 → CC1CCCC=CN1 + Cl (hydrogen chloride) | loss of hydrogen chloride | 15.4 | 4.2 |